## Conformers (calculated, isolated molecules, atoms numbered as in the SMILES, hydrogens last, ±0.1 kcal/mol)

### FC(F)[C@@H]1CCC[C@H]2COC[C@H]21

{"conformer": "1", "shape": "F1-C2-C4-C5 -174°; C2 on C4 equatorial; C9 on C8 axial; C11 on C12 equatorial", "delta_e_kcal_per_mol": 0.00}
{"conformer": "2", "shape": "F1-C2-C4-C5 65°; C2 on C4 axial; C9 on C8 equatorial; C11 on C12 axial", "delta_e_kcal_per_mol": 0.63}
{"conformer": "3", "shape": "F1-C2-C4-C5 180°", "delta_e_kcal_per_mol": 1.78}
{"conformer": "4", "shape": "F1-C2-C4-C5 -60°", "delta_e_kcal_per_mol": 2.43}

### COC(=O)CC(=O)/C=C(/O)C(C)C

{"conformer": "1", "shape": "C1-O2-C3-O4 1°; O2-C3-C5-C6 90°; C3-C5-C6-O7 -130°; C5-C6-C8-C9 -171°; C8-C9-O10-H20 2°", "delta_e_kcal_per_mol": 0.00}
{"conformer": "2", "shape": "C1-O2-C3-O4 4°; O2-C3-C5-C6 84°; C3-C5-C6-O7 -1°; C5-C6-C8-C9 -176°; C8-C9-O10-H20 1°", "delta_e_kcal_per_mol": 0.79}
{"conformer": "3", "shape": "C1-O2-C3-O4 0°; O2-C3-C5-C6 -169°; C3-C5-C6-O7 117°; C5-C6-C8-C9 175°; C8-C9-O10-H20 0°", "delta_e_kcal_per_mol": 1.26}
{"conformer": "4", "shape": "C1-O2-C3-O4 1°; O2-C3-C5-C6 102°; C3-C5-C6-O7 130°; C5-C6-C8-C9 169°; C8-C9-O10-H20 175°", "delta_e_kcal_per_mol": 1.64}
{"conformer": "5", "shape": "C1-O2-C3-O4 1°; O2-C3-C5-C6 -171°; C3-C5-C6-O7 -111°; C5-C6-C8-C9 -169°; C8-C9-O10-H20 -175°", "delta_e_kcal_per_mol": 1.93}

### COC(=O)CC(=O)/C=C(\O)C(C)C

{"conformer": "1", "shape": "C1-O2-C3-O4 1°; O2-C3-C5-C6 90°; C3-C5-C6-O7 -131°; C5-C6-C8-C9 179°; C8-C9-O10-H20 0°; hydrogen bond O10-H···O7 1.65 Å", "delta_e_kcal_per_mol": 0.00}
{"conformer": "2", "shape": "C1-O2-C3-O4 -1°; O2-C3-C5-C6 -85°; C3-C5-C6-O7 133°; C5-C6-C8-C9 180°; C8-C9-O10-H20 0°; hydrogen bond O10-H···O7 1.66 Å", "delta_e_kcal_per_mol": 0.02}
{"conformer": "3", "shape": "C1-O2-C3-O4 -1°; O2-C3-C5-C6 -86°; C3-C5-C6-O7 132°; C5-C6-C8-C9 -179°; C8-C9-O10-H20 0°; hydrogen bond O10-H···O7 1.65 Å", "delta_e_kcal_per_mol": 0.22}
{"conformer": "4", "shape": "C1-O2-C3-O4 0°; O2-C3-C5-C6 -172°; C3-C5-C6-O7 117°; C5-C6-C8-C9 -178°; C8-C9-O10-H20 -1°; hydrogen bond O10-H···O7 1.65 Å", "delta_e_kcal_per_mol": 0.88}
{"conformer": "5", "shape": "C1-O2-C3-O4 0°; O2-C3-C5-C6 -162°; C3-C5-C6-O7 109°; C5-C6-C8-C9 -180°; C8-C9-O10-H20 0°; hydrogen bond O10-H···O7 1.65 Å", "delta_e_kcal_per_mol": 1.09}

### CO[C@@]1(Cl)CCC[C@@H](Cl)C1

{"conformer": "1", "shape": "C1-O2-C3-Cl4 68°; O2 on C3 equatorial; Cl4 on C3 axial; Cl9 on C8 equatorial", "delta_e_kcal_per_mol": 0.00}
{"conformer": "2", "shape": "C1-O2-C3-Cl4 -69°; O2 on C3 equatorial; Cl4 on C3 axial; Cl9 on C8 equatorial", "delta_e_kcal_per_mol": 0.16}
{"conformer": "3", "shape": "C1-O2-C3-Cl4 64°; O2 on C3 axial; Cl4 on C3 equatorial; Cl9 on C8 axial", "delta_e_kcal_per_mol": 1.95}
{"conformer": "4", "shape": "C1-O2-C3-Cl4 -69°; O2 on C3 axial; Cl4 on C3 equatorial; Cl9 on C8 axial", "delta_e_kcal_per_mol": 2.87}
{"conformer": "5", "shape": "C1-O2-C3-Cl4 167°; O2 on C3 equatorial; Cl4 on C3 axial; Cl9 on C8 equatorial", "delta_e_kcal_per_mol": 5.51}

### CO[C@@]1(Cl)CCC[C@H](Cl)C1

{"conformer": "1", "shape": "C1-O2-C3-Cl4 -67°; O2 on C3 axial; Cl4 on C3 equatorial; Cl9 on C8 equatorial", "delta_e_kcal_per_mol": 0.00}
{"conformer": "2", "shape": "C1-O2-C3-Cl4 67°; O2 on C3 axial; Cl4 on C3 equatorial; Cl9 on C8 equatorial", "delta_e_kcal_per_mol": 0.02}
{"conformer": "3", "shape": "C1-O2-C3-Cl4 -66°; O2 on C3 equatorial; Cl4 on C3 axial; Cl9 on C8 axial", "delta_e_kcal_per_mol": 3.94}
{"conformer": "4", "shape": "C1-O2-C3-Cl4 -68°", "delta_e_kcal_per_mol": 6.43}
{"conformer": "5", "shape": "C1-O2-C3-Cl4 64°", "delta_e_kcal_per_mol": 6.52}

### NS(=O)(=O)c1onnc1F

{"conformer": "1", "shape": "H11-N1-S2-O3 -176°; N1-S2-C5-O6 -61°", "delta_e_kcal_per_mol": 0.00}
{"conformer": "2", "shape": "H11-N1-S2-O3 -2°; N1-S2-C5-O6 64°", "delta_e_kcal_per_mol": 0.06}
{"conformer": "3", "shape": "H11-N1-S2-O3 177°; N1-S2-C5-O6 0°", "delta_e_kcal_per_mol": 1.26}